Conformers of FCSSCBr (computed, gas phase, atoms numbered as in the SMILES, hydrogens last, ±0.1 kcal/mol)

conformer: shape | relative energy (kcal/mol)
- 1: F1-C2-S3-S4 74°; C2-S3-S4-C5 -85°; S3-S4-C5-Br6 -72° | 0.00
- 2: F1-C2-S3-S4 -80°; C2-S3-S4-C5 -97°; S3-S4-C5-Br6 72° | 0.14
- 3: F1-C2-S3-S4 74°; C2-S3-S4-C5 -84°; S3-S4-C5-Br6 -176° | 0.32
- 4: F1-C2-S3-S4 76°; C2-S3-S4-C5 90°; S3-S4-C5-Br6 68° | 1.57